# Conformers (computed, gas phase, atoms numbered as in the SMILES, hydrogens last, from a machine-learned potential, ±0.1 kcal/mol)

## NN(C=O)[C@@](Br)(CC(=O)[C@@]12OCC[C@@H]1C[C@@H](F)S2)c1cnc[nH]1

conformer: shape, ΔE (kcal/mol)
1: H24-N1-N2-C3 107°; N1-N2-C3-O4 -12°; N1-N2-C5-Br6 -82°; N2-C5-C7-C8 63°; C5-C7-C8-O9 -51°; hydrogen bond N1-H···O9 2.24 Å; hydrogen bond N1-H···O4 2.15 Å, 0.00
2: H24-N1-N2-C3 110°; N1-N2-C3-O4 -171°; N1-N2-C5-Br6 67°; N2-C5-C7-C8 55°; C5-C7-C8-O9 9°, 2.45
3: H24-N1-N2-C3 -70°; N1-N2-C3-O4 -6°; N1-N2-C5-Br6 -83°; N2-C5-C7-C8 38°; C5-C7-C8-O9 43°; hydrogen bond N23-H···O9 1.95 Å, 2.45
4: H24-N1-N2-C3 -82°; N1-N2-C3-O4 8°; N1-N2-C5-Br6 -55°; N2-C5-C7-C8 71°; C5-C7-C8-O9 79°; hydrogen bond N1-H···O11 2.25 Å; hydrogen bond N23-H···O9 1.90 Å, 2.96
5: H24-N1-N2-C3 99°; N1-N2-C3-O4 -13°; N1-N2-C5-Br6 -83°; N2-C5-C7-C8 88°; C5-C7-C8-O9 97°; hydrogen bond N1-H···O11 2.22 Å, 5.27

## NN(C=O)[C@@](Br)(CC(=O)[C@@]12OCC[C@@H]1C[C@H](F)S2)c1cnc[nH]1

1: H24-N1-N2-C3 89°; N1-N2-C3-O4 5°; N1-N2-C5-Br6 64°; N2-C5-C7-C8 67°; C5-C7-C8-O9 -8°, 0.00
2: H24-N1-N2-C3 3°; N1-N2-C3-O4 -14°; N1-N2-C5-Br6 172°; N2-C5-C7-C8 55°; C5-C7-C8-O9 83°; hydrogen bond N1-H···O4 2.06 Å; hydrogen bond N23-H···O9 1.89 Å, 0.88
3: H24-N1-N2-C3 -36°; N1-N2-C3-O4 -13°; N1-N2-C5-Br6 -82°; N2-C5-C7-C8 169°; C5-C7-C8-O9 -81°, 2.48
4: H24-N1-N2-C3 -95°; N1-N2-C3-O4 7°; N1-N2-C5-Br6 66°; N2-C5-C7-C8 67°; C5-C7-C8-O9 -46°, 3.05
5: H24-N1-N2-C3 -136°; N1-N2-C3-O4 -167°; N1-N2-C5-Br6 -23°; N2-C5-C7-C8 -54°; C5-C7-C8-O9 4°; hydrogen bond N1-H···O9 2.04 Å, 3.22

## NN(C=O)c1ccccc1NS(=O)(=O)[C@@H]1C[C@@H]2CNCC[C@H]21

1: H23-N1-N2-C3 13°; N1-N2-C3-O4 5°; N1-N2-C5-C6 -131°; C9-C10-N11-S12 14°; C10-N11-S12-O13 178°; C16 on C17 equatorial; C15 on C22 equatorial, 0.00
2: H23-N1-N2-C3 107°; N1-N2-C3-O4 -6°; N1-N2-C5-C6 132°; C9-C10-N11-S12 49°; C10-N11-S12-O13 -172°; hydrogen bond N1-H···O4 2.13 Å, 0.65
3: H23-N1-N2-C3 -46°; N1-N2-C3-O4 -5°; N1-N2-C5-C6 132°; C9-C10-N11-S12 106°; C10-N11-S12-O13 124°; C16 on C17 equatorial; C15 on C22 equatorial, 1.86
4: H23-N1-N2-C3 87°; N1-N2-C3-O4 -10°; N1-N2-C5-C6 -36°; C9-C10-N11-S12 58°; C10-N11-S12-O13 -141°; hydrogen bond N1-H···N19 2.07 Å, 2.96
5: H23-N1-N2-C3 -101°; N1-N2-C3-O4 12°; N1-N2-C5-C6 39°; C9-C10-N11-S12 74°; C10-N11-S12-O13 152°; C16 on C17 equatorial; C15 on C22 equatorial, 4.01

## NN(C=O)c1ccccc1NS(=O)(=O)[C@@H]1C[C@H]2CNCC[C@@H]21

1: H23-N1-N2-C3 107°; N1-N2-C3-O4 -6°; N1-N2-C5-C6 133°; C9-C10-N11-S12 68°; C10-N11-S12-O13 180°; C16 on C17 equatorial; C15 on C22 equatorial; hydrogen bond N1-H···O4 2.15 Å, 0.00
2: H23-N1-N2-C3 -12°; N1-N2-C3-O4 -5°; N1-N2-C5-C6 132°; C9-C10-N11-S12 -22°; C10-N11-S12-O13 -176°; C16 on C17 equatorial; C15 on C22 equatorial; hydrogen bond N1-H···O4 2.16 Å, 1.37
3: H23-N1-N2-C3 -2°; N1-N2-C3-O4 -10°; N1-N2-C5-C6 133°; C9-C10-N11-S12 83°; C10-N11-S12-O13 -61°; C16 on C17 equatorial; C15 on C22 equatorial; hydrogen bond N1-H···O4 2.10 Å, 3.17
4: H23-N1-N2-C3 87°; N1-N2-C3-O4 179°; N1-N2-C5-C6 -53°; C9-C10-N11-S12 112°; C10-N11-S12-O13 6°; C16 on C17 equatorial; C15 on C22 equatorial; hydrogen bond N11-H···O4 1.98 Å, 4.00

## NN(C/C(=C/N1CCCCC1)OCS)c1cccnc1

1: H21-N1-N2-C3 74°; N1-N2-C3-C4 72°; N2-C3-C4-C5 10°; C4-C5-N6-C7 -57°; C3-C4-O12-C13 124°, 0.00
2: H21-N1-N2-C3 75°; N1-N2-C3-C4 72°; N2-C3-C4-C5 4°; C4-C5-N6-C7 4°; C3-C4-O12-C13 -108°, 0.47
3: H21-N1-N2-C3 41°; N1-N2-C3-C4 -72°; N2-C3-C4-C5 -103°; C4-C5-N6-C7 153°; C3-C4-O12-C13 89°, 0.76
4: H21-N1-N2-C3 71°; N1-N2-C3-C4 -41°; N2-C3-C4-C5 124°; C4-C5-N6-C7 -175°; C3-C4-O12-C13 -48°, 0.77
5: H21-N1-N2-C3 -42°; N1-N2-C3-C4 83°; N2-C3-C4-C5 133°; C4-C5-N6-C7 170°; C3-C4-O12-C13 123°, 2.89

## NN(C/C(=C\N1CCCCC1)OCS)c1cccnc1

1: H21-N1-N2-C3 -43°; N1-N2-C3-C4 80°; N2-C3-C4-C5 123°; C4-C5-N6-C7 102°; C3-C4-O12-C13 174°, 0.00
2: H21-N1-N2-C3 149°; N1-N2-C3-C4 87°; N2-C3-C4-C5 127°; C4-C5-N6-C7 -147°; C3-C4-O12-C13 170°, 3.04
3: H21-N1-N2-C3 -46°; N1-N2-C3-C4 -49°; N2-C3-C4-C5 129°; C4-C5-N6-C7 115°; C3-C4-O12-C13 -48°, 3.52
4: H21-N1-N2-C3 90°; N1-N2-C3-C4 -88°; N2-C3-C4-C5 -127°; C4-C5-N6-C7 -95°; C3-C4-O12-C13 -166°, 8.00
5: H21-N1-N2-C3 -134°; N1-N2-C3-C4 125°; N2-C3-C4-C5 1°; C4-C5-N6-C7 146°; C3-C4-O12-C13 -98°, 10.79